# Effects of one substituent (computed, isolated molecules, 298.15 K, ±0.5 kcal/mol)

## Bond dissociation enthalpy

| substituent | molecule | product | bond dissociation enthalpy (kcal/mol) |
| --- | --- | --- | --- |
| dimethylamino | CN(C)CNC(=O)CC(F)(F)F | CN(C)CN[C]=O + [CH2]C(F)(F)F | 88.0 |
| fluoro | O=C(CC(F)(F)F)NCF | O=[C]NCF + [CH2]C(F)(F)F | 88.3 |
| ethynyl | C#CCNC(=O)CC(F)(F)F | C#CCN[C]=O + [CH2]C(F)(F)F | 88.4 |
| methoxymethyl | COCCNC(=O)CC(F)(F)F | COCCN[C]=O + [CH2]C(F)(F)F | 88.5 |
| tert-butyl | CC(C)(C)CNC(=O)CC(F)(F)F | CC(C)(C)CN[C]=O + [CH2]C(F)(F)F | 88.6 |
| isopropyl | CC(C)CNC(=O)CC(F)(F)F | CC(C)CN[C]=O + [CH2]C(F)(F)F | 88.6 |
| hydroxymethyl | O=C(CC(F)(F)F)NCCO | O=[C]NCCO + [CH2]C(F)(F)F | 88.7 |
| acetyl | CC(=O)CNC(=O)CC(F)(F)F | CC(=O)CN[C]=O + [CH2]C(F)(F)F | 88.7 |
| chloro | O=C(CC(F)(F)F)NCCl | O=[C]NCCl + [CH2]C(F)(F)F | 88.9 |
| acetamido | CC(=O)NCNC(=O)CC(F)(F)F | CC(=O)NCN[C]=O + [CH2]C(F)(F)F | 88.9 |
| cyano | N#CCNC(=O)CC(F)(F)F | N#CCN[C]=O + [CH2]C(F)(F)F | 89.0 |
| trifluoromethyl | O=C(CC(F)(F)F)NCC(F)(F)F | O=[C]NCC(F)(F)F + [CH2]C(F)(F)F | 89.0 |

| substituent | molecule | product | bond dissociation enthalpy (kcal/mol) |
| --- | --- | --- | --- |
| 2-thienyl | CC(=O)CCC(=N)OCc1cccs1 | CC(=O)CCC(=N)[O] + [CH2]c1cccs1 | 62.7 |
| mercapto | CC(=O)CCC(=N)OCS | CC(=O)CCC(=N)[O] + [CH2]S | 74.0 |
| H | COC(=N)CCC(C)=O | [CH3] + CC(=O)CCC(=N)[O] | 76.6 |
| methoxymethyl | COCCOC(=N)CCC(C)=O | [CH2]COC + CC(=O)CCC(=N)[O] | 80.8 |
| phenoxy | CC(=O)CCC(=N)OCOc1ccccc1 | CC(=O)CCC(=N)[O] + [CH2]Oc1ccccc1 | 81.4 |
| trifluoromethoxy | CC(=O)CCC(=N)OCOC(F)(F)F | CC(=O)CCC(=N)[O] + [CH2]OC(F)(F)F | 81.7 |

## Proton affinity

| substituent | molecule | product | proton affinity (kcal/mol) |
| --- | --- | --- | --- |
| cyano | N#CN1CCN(Cl)CC1 | N#C[NH+]1CCN(Cl)CC1 | 188.9 |
| nitro | O=[N+]([O-])N1CCN(Cl)CC1 | O=[N+]([O-])[NH+]1CCN(Cl)CC1 | 192.3 |
| fluoro | FN1CCN(Cl)CC1 | F[NH+]1CCN(Cl)CC1 | 203.2 |
| chloro | ClN1CCN(Cl)CC1 | ClN1CC[NH+](Cl)CC1 | 207.1 |
| vinyl | C=CN1CCN(Cl)CC1 | C=C[NH+]1CCN(Cl)CC1 | 216.7 |
| amino | NN1CCN(Cl)CC1 | N[NH+]1CCN(Cl)CC1 | 217.9 |
| hydroxymethyl | OCN1CCN(Cl)CC1 | OC[NH+]1CCN(Cl)CC1 | 220.2 |
| dimethylamino | CN(C)N1CCN(Cl)CC1 | CN(C)[NH+]1CCN(Cl)CC1 | 222.8 |
| methyl | CN1CCN(Cl)CC1 | C[NH+]1CCN(Cl)CC1 | 223.4 |
| aminomethyl | NCN1CCN(Cl)CC1 | NC[NH+]1CCN(Cl)CC1 | 227.6 |
| benzyl | ClN1CCN(Cc2ccccc2)CC1 | ClN1CC[NH+](Cc2ccccc2)CC1 | 227.8 |
| tert-butyl | CC(C)(C)N1CCN(Cl)CC1 | CC(C)(C)[NH+]1CCN(Cl)CC1 | 230.1 |